**Calculated deprotonation enthalpies (gas phase, 298.15 K, ±0.5 kcal/mol)**

CC(=O)N=CC(F)F:

{"ion_formed": "[CH2-]C(=O)N=CC(F)F", "atom": "C", "deprotonation_enthalpy_kcal_per_mol": 352.6}

CC(C)(C)CNCC=O:

{"ion_formed": "CC(C)(C)CN[CH-]C=O", "atom": "C", "deprotonation_enthalpy_kcal_per_mol": 360.1}
{"ion_formed": "CC(C)(C)C[N-]CC=O", "atom": "N", "deprotonation_enthalpy_kcal_per_mol": 374.4}

NCCOC(=O)CCO:

{"ion_formed": "NCCOC(=O)[CH-]CO", "atom": "C", "deprotonation_enthalpy_kcal_per_mol": 361.8}
{"ion_formed": "NCCOC(=O)CC[O-]", "atom": "O", "deprotonation_enthalpy_kcal_per_mol": 361.9}
{"ion_formed": "[NH-]CCOC(=O)CCO", "atom": "N", "deprotonation_enthalpy_kcal_per_mol": 387.0}

NN1CC(Br)CC1=O:

{"ion_formed": "[NH-]N1CC(Br)CC1=O", "atom": "N", "deprotonation_enthalpy_kcal_per_mol": 366.9}

CNc1cccnc1F:

{"ion_formed": "C[N-]c1cccnc1F", "atom": "N", "deprotonation_enthalpy_kcal_per_mol": 357.9}

Brc1nnc[nH]1:

{"ion_formed": "Brc1nnc[n-]1", "atom": "N", "deprotonation_enthalpy_kcal_per_mol": 327.2}